**Acidities of CC(C)c1ccnc(CO)c1, computed (isolated molecules, 298.15 K, machine-learned potential, ±0.02 eV)**

ion formed: atom; deprotonation enthalpy (eV)
- CC(C)c1ccnc(C[O-])c1: O; 16.057